Computed bond dissociation enthalpy by substituent (isolated molecules, 298.15 K, ±0.02 eV)

substituent	molecule	product	bond dissociation enthalpy (eV)
methoxy	COCC(N)CC(N)=O	CO[CH]C(N)CC(N)=O + [H]	4.166
ethyl	CCCC(N)CC(N)=O	CC[CH]C(N)CC(N)=O + [H]	4.323
methoxycarbonyl	COC(=O)CC(N)CC(N)=O	COC(=O)[CH]C(N)CC(N)=O + [H]	4.150
acetamido	CC(=O)NCC(N)CC(N)=O	CC(=O)N[CH]C(N)CC(N)=O + [H]	4.101
methyl	CCC(N)CC(N)=O	C[CH]C(N)CC(N)=O + [H]	4.290

substituent	molecule	product	bond dissociation enthalpy (eV)
H	CC#CCC#N	[C]#CC + [CH2]C#N	4.947
ethyl	CCCC#CCC#N	[C]#CCCC + [CH2]C#N	4.949
carboxy	N#CCC#CCC(=O)O	[CH2]C#N + [C]#CCC(=O)O	4.979
aminomethyl	N#CCC#CCCN	[CH2]C#N + [C]#CCCN	4.939
methoxy	COCC#CCC#N	[C]#CCOC + [CH2]C#N	4.934